# Bond dissociation enthalpies, calculated (isolated molecules, 298.15 K, machine-learned potential, ±0.5 kcal/mol)

## C=CCC1C=COC1

bond,radicals formed,bond dissociation enthalpy (kcal/mol)
C-H,C=CCC1[C]=COC1 + hydrogen atom ([H]),118.4
C-H,C=CCC1C=[C]OC1 + hydrogen atom ([H]),116.0
C-H,[CH]=CCC1C=COC1 + hydrogen atom ([H]),111.2
C-H,C=[C]CC1C=COC1 + hydrogen atom ([H]),107.3
C-C,vinyl radical ([CH]=C) + [CH2]C1C=COC1,100.7
C-H,C=CCC1[CH]OC=C1 + hydrogen atom ([H]),93.9
C-H,C=C[CH]C1C=COC1 + hydrogen atom ([H]),85.8
C-H,C=CC[C]1C=COC1 + hydrogen atom ([H]),81.5
C-C,allyl radical ([CH2]C=C) + [CH]1C=COC1,57.4

## CCSC(=O)CC(C)(C)C

bond,radicals formed,bond dissociation enthalpy (kcal/mol)
C-H,[CH2]C(C)(C)CC(=O)SCC + hydrogen atom ([H]),102.6
C-H,[CH2]CSC(=O)CC(C)(C)C + hydrogen atom ([H]),100.9
C-H,C[CH]SC(=O)CC(C)(C)C + hydrogen atom ([H]),94.8
C-H,CCSC(=O)[CH]C(C)(C)C + hydrogen atom ([H]),93.3
C-C,CCSC(=O)C[C](C)C + methyl radical ([CH3]),86.3
C-C,methyl radical ([CH3]) + [CH2]SC(=O)CC(C)(C)C,84.4
C-C,CCS[C]=O + [CH2]C(C)(C)C,83.1
C-C,[CH2]C(=O)SCC + tert-butyl radical (C[C](C)C),82.0
C-S,ethyl radical ([CH2]C) + CC(C)(C)CC(=O)[S],77.6
C-S,CC[S] + CC(C)(C)C[C]=O,75.7